A distorted molecule: computed positions (Å), relaxed positions (Å), forces (eV/Å, ±0.009) and work on the way back, half of force times distance (eV); atoms in the order of the SMILES, hydrogens last

O=C(OC[SiH3])OCCO:

Positions:
O1 0.72 -0.86 -0.62
C2 0.04 -0.32 0.22
O3 -1.29 0.12 -0.05
C4 -1.71 -0.14 -1.34
Si5 -3.55 0.32 -1.39
O6 0.46 0.08 1.37
C7 1.71 -0.31 1.77
C8 2.89 0.55 1.09
O9 3.37 -0.14 -0.04
H10 -1.11 0.27 -2.11
H11 -1.64 -1.31 -1.53
H12 -4.29 -0.40 -0.40
H13 -4.11 0.03 -2.71
H14 -3.62 1.81 -1.04
H15 1.87 -1.35 1.51
H16 1.70 -0.12 2.92
H17 3.65 0.58 1.89
H18 2.48 1.49 0.98
H19 2.57 -0.38 -0.56

Relaxed positions:
O1 0.73 -0.81 -0.67
C2 0.04 -0.28 0.16
O3 -1.24 0.06 -0.01
C4 -1.76 -0.23 -1.33
Si5 -3.55 0.36 -1.36
O6 0.40 0.08 1.38
C7 1.73 -0.31 1.79
C8 2.84 0.50 1.13
O9 3.35 -0.07 -0.05
H10 -1.16 0.28 -2.08
H11 -1.68 -1.30 -1.52
H12 -4.34 -0.38 -0.35
H13 -4.08 0.08 -2.70
H14 -3.61 1.80 -1.09
H15 1.88 -1.37 1.60
H16 1.72 -0.12 2.86
H17 3.67 0.56 1.83
H18 2.47 1.52 0.96
H19 2.60 -0.38 -0.57

Forces:
O1 -0.48 -0.23 0.14
C2 -1.50 0.88 -2.63
O3 3.25 -0.23 2.61
C4 -1.46 -3.91 -1.03
Si5 0.60 1.61 -0.34
O6 -2.68 1.06 0.66
C7 2.88 0.91 1.89
C8 -1.00 -3.69 1.78
O9 -0.55 0.63 -0.26
H10 0.64 0.73 -0.55
H11 -0.19 2.22 0.22
H12 -0.33 -0.53 0.61
H13 0.05 0.05 -0.07
H14 -0.10 -0.86 -0.32
H15 0.14 -0.23 0.31
H16 0.10 -0.58 -2.04
H17 0.27 0.07 -0.60
H18 -0.43 1.96 -0.84
H19 0.80 0.15 0.46

Work:
O1 -0.01
C2 0.10
O3 0.14
C4 0.21
Si5 0.03
O6 0.08
C7 0.05
C8 0.15
O9 0.03
H10 -0.02
H11 0.02
H12 0.02
H13 0.00
H14 0.01
H15 0.02
H16 0.06
H17 0.02
H18 0.04
H19 0.01

Sum of the work: 0.95 eV. Energy above the relaxed shape: 0.98 eV